Relaxed molecules, calculated positions (Å). Atoms in no particular order

{"atoms": ["N", "C", "H", "C", "C", "H", "O", "H", "H", "H", "C", "H", "O", "O", "C", "H", "C", "H", "H", "O", "H", "H"],
 "positions": [[-2.28, 1.13, 1.05], [1.51, -2.13, -0.61], [2.75, 1.9, 0.56], [0.75, 1.21, 0.48], [-1.49, 0.71, 0.14], [-0.56, -1.72, 0.75], [-0.38, 1.42, -0.25], [1.28, -3.18, -0.83], [1.72, -2.02, 0.45], [-1.12, -2.6, -0.7], [-0.75, -1.64, -0.33], [-1.82, -0.35, -1.66], [0.44, -1.29, -1.0], [-1.81, 2.32, 1.62], [1.89, 1.98, -0.09], [-2.47, 2.48, 2.3], [-1.79, -0.55, -0.59], [1.6, 3.02, -0.22], [-2.76, -0.9, -0.26], [0.79, 0.48, 1.44], [2.38, -1.84, -1.19], [2.13, 1.57, -1.07]]}

SMILES: COCC/C(=N/O)OC(C)=O


{"atoms": ["C", "C", "H", "C", "H", "C", "N", "C", "H", "H", "H", "C", "O", "H", "C", "Br"],
 "positions": [[-0.53, 1.72, 1.09], [-0.96, -1.74, -0.32], [-2.08, 0.22, 1.01], [1.0, -0.13, -0.33], [-1.12, 2.44, 1.63], [-0.31, -0.44, 0.02], [-0.38, -2.45, -1.34], [-1.07, 0.49, 0.74], [2.58, 1.34, -0.23], [1.62, -0.85, -0.84], [-0.88, -3.26, -1.64], [1.56, 1.1, 0.03], [-1.92, -2.16, 0.29], [0.19, -1.98, -2.02], [0.78, 2.01, 0.72], [1.52, 3.68, 1.2]]}

SMILES: NC(=O)c1ccc(Br)cc1


{"atoms": ["O", "H", "H", "H", "C", "C", "C", "C", "N", "O", "O", "N", "H", "H", "C", "H", "H", "C", "H"],
 "positions": [[2.96, 0.35, 0.25], [1.64, -0.59, 2.07], [-2.91, 2.61, -1.33], [-1.21, 3.18, -0.89], [1.2, -0.86, 1.12], [-1.5, 1.09, -0.96], [-0.1, 0.69, -0.59], [-1.89, 2.36, -1.06], [2.31, -0.68, 0.11], [2.47, -1.52, -0.75], [-1.69, -2.08, 0.19], [0.52, -2.11, 1.03], [0.87, -3.05, 1.05], [0.52, 1.57, -0.45], [-0.66, -1.58, 0.55], [-0.57, 0.4, 1.5], [0.34, 0.1, -1.4], [-0.11, -0.15, 0.68], [-2.2, 0.29, -1.13]]}

SMILES: C=CC[C@H]1C(=O)N[C@H]1[N+](=O)[O-]